## Calculated vibrations (gas phase, harmonic)

### C=C/C=C(\CF)C(=O)COC, C8H11FO2

Frequencies (harmonic, cm-1): 32, 47, 54, 92, 125, 131, 164, 200, 250, 279, 300, 380, 396, 426, 462, 555, 597, 673, 713, 816, 930, 943, 953, 967, 1000, 1015, 1036, 1049, 1097, 1153, 1186, 1208, 1227, 1270, 1294, 1324, 1330, 1371, 1382, 1431, 1463, 1478, 1492, 1504, 1513, 1525, 1634, 1682, 1718, 3005, 3030, 3067, 3077, 3094, 3149, 3151, 3152, 3183, 3193, 3247
Zero-point energy: 467.8 kJ/mol
Entropy at 298.15 K (vibrations below 60 cm^-1 counted as 60): 463.4 J/(mol K)
Rotational constants (GHz): 1.217, 0.819, 0.609

### O=C(O)CC(=O)[C@H]1CO1, C5H6O4

Frequencies (harmonic, cm-1): 32, 80, 109, 158, 237, 274, 375, 455, 533, 540, 584, 666, 678, 816, 873, 901, 925, 958, 1025, 1094, 1154, 1170, 1178, 1203, 1260, 1276, 1320, 1412, 1414, 1450, 1526, 1780, 1813, 3074, 3132, 3134, 3155, 3242, 3768
Zero-point energy: 291.7 kJ/mol
Entropy at 298.15 K (vibrations below 60 cm^-1 counted as 60): 386.3 J/(mol K)
Rotational constants (GHz): 2.321, 1.430, 1.116